**Effects of one substituent (computed, isolated molecules, 298.15 K, ±0.5 kcal/mol)**

Bond dissociation enthalpy

substituent: molecule; product; bond dissociation enthalpy (kcal/mol)
- nitroamino: COCCC(C)N[N+](=O)[O-]; COCC[CH]N[N+](=O)[O-] + [CH3]; 83.4
- tert-butyl: COCCC(C)C(C)(C)C; COCC[CH]C(C)(C)C + [CH3]; 86.1
- methylsulfonyl: COCCC(C)S(C)(=O)=O; COCC[CH]S(C)(=O)=O + [CH3]; 89.7
- methoxy: COCCC(C)OC; CO[CH]CCOC + [CH3]; 86.7
- vinyl: C=CC(C)CCOC; C=C[CH]CCOC + [CH3]; 75.6
- cyclopropyl: COCCC(C)C1CC1; COCC[CH]C1CC1 + [CH3]; 87.6
- ethynyl: C#CC(C)CCOC; C#C[CH]CCOC + [CH3]; 78.9
- hydroxy: COCCC(C)O; COCC[CH]O + [CH3]; 85.9
- sulfooxy: COCCC(C)OS(=O)(=O)O; COCC[CH]OS(=O)(=O)O + [CH3]; 91.9
- methylthio: COCCC(C)SC; COCC[CH]SC + [CH3]; 82.8
- phenyl: COCCC(C)c1ccccc1; COCC[CH]c1ccccc1 + [CH3]; 78.4
- H: CCCCOC; [CH3] + [CH2]CCOC; 89.5
- dimethylamino: COCCC(C)N(C)C; COCC[CH]N(C)C + [CH3]; 81.2
- formyl: COCCC(C)C=O; COCC[CH]C=O + [CH3]; 79.9
- chloro: COCCC(C)Cl; COCC[CH]Cl + [CH3]; 89.5
- azido: COCCC(C)N=[N+]=[N-]; COCC[CH]N=[N+]=[N-] + [CH3]; 82.7
- trifluoromethyl: COCCC(C)C(F)(F)F; COCC[CH]C(F)(F)F + [CH3]; 91.3
- benzyl: COCCC(C)Cc1ccccc1; COCC[CH]Cc1ccccc1 + [CH3]; 89.0
- hydroxymethyl: COCCC(C)CO; COCC[CH]CO + [CH3]; 88.1
- methyl: COCCC(C)C; C[CH]CCOC + [CH3]; 88.3
- methoxycarbonyl: COCCC(C)C(=O)OC; COCC[CH]C(=O)OC + [CH3]; 83.5
- carboxy: COCCC(C)C(=O)O; COCC[CH]C(=O)O + [CH3]; 83.3
- acetamido: COCCC(C)NC(C)=O; COCC[CH]NC(C)=O + [CH3]; 82.7
- acetoxy: COCCC(C)OC(C)=O; COCC[CH]OC(C)=O + [CH3]; 90.6
- bromo: COCCC(C)Br; COCC[CH]Br + [CH3]; 90.4
- fluoro: COCCC(C)F; COCC[CH]F + [CH3]; 92.9
- ethyl: CCC(C)CCOC; CC[CH]CCOC + [CH3]; 87.8
- isopropyl: COCCC(C)C(C)C; COCC[CH]C(C)C + [CH3]; 87.3
- cyano: COCCC(C)C#N; COCC[CH]C#N + [CH3]; 83.0
- carbamoyl: COCCC(C)C(N)=O; COCC[CH]C(N)=O + [CH3]; 84.8
- mercapto: COCCC(C)S; COCC[CH]S + [CH3]; 84.1
- nitro: COCCC(C)[N+](=O)[O-]; COCC[CH][N+](=O)[O-] + [CH3]; 88.5
- diazomethyl: COCCC(C)C=[N+]=[N-]; COCC[CH]C=[N+]=[N-] + [CH3]; 63.7
- aminomethyl: COCCC(C)CN; COCC[CH]CN + [CH3]; 88.1
- acetyl: COCCC(C)C(C)=O; COCC[CH]C(C)=O + [CH3]; 81.3
- amino: COCCC(C)N; COCC[CH]N + [CH3]; 81.9

- cyano: N#CC1COC(=O)C1; N#CC1[CH]OC(=O)C1 + [H]; 98.5
- cyclopropyl: O=C1CC(C2CC2)CO1; O=C1CC(C2CC2)[CH]O1 + [H]; 97.3
- dihydroxyboryl: O=C1CC(B(O)O)CO1; O=C1CC(B(O)O)[CH]O1 + [H]; 96.0
- difluoromethyl: O=C1CC(C(F)F)CO1; O=C1CC(C(F)F)[CH]O1 + [H]; 97.2
- formyl: O=CC1COC(=O)C1; O=CC1[CH]OC(=O)C1 + [H]; 96.8
- phenoxy: O=C1CC(Oc2ccccc2)CO1; O=C1CC(Oc2ccccc2)[CH]O1 + [H]; 97.2
- fluoromethyl: O=C1CC(CF)CO1; O=C1CC(CF)[CH]O1 + [H]; 97.9
- methylthio: CSC1COC(=O)C1; CSC1[CH]OC(=O)C1 + [H]; 95.2
- chloro: O=C1CC(Cl)CO1; O=C1CC(Cl)[CH]O1 + [H]; 95.3
- propargyl: C#CCC1COC(=O)C1; C#CCC1[CH]OC(=O)C1 + [H]; 97.4
- 2-oxopropyl: CC(=O)CC1COC(=O)C1; CC(=O)CC1[CH]OC(=O)C1 + [H]; 97.5
- acetamido: CC(=O)NC1COC(=O)C1; CC(=O)NC1[CH]OC(=O)C1 + [H]; 98.6
- dimethylamino: CN(C)C1COC(=O)C1; CN(C)C1[CH]OC(=O)C1 + [H]; 98.2
- fluoro: O=C1CC(F)CO1; O=C1CC(F)[CH]O1 + [H]; 96.9
- carboxymethyl: O=C(O)CC1COC(=O)C1; O=C(O)CC1[CH]OC(=O)C1 + [H]; 97.4
- methoxymethyl: COCC1COC(=O)C1; COCC1[CH]OC(=O)C1 + [H]; 97.5
- 2-thienyl: O=C1CC(c2cccs2)CO1; O=C1CC(c2cccs2)[CH]O1 + [H]; 97.1
- 4-nitrophenyl: O=C1CC(c2ccc([N+](=O)[O-])cc2)CO1; O=C1CC(c2ccc([N+](=O)[O-])cc2)[CH]O1 + [H]; 96.8
- allyl: C=CCC1COC(=O)C1; C=CCC1[CH]OC(=O)C1 + [H]; 97.2
- vinyl: C=CC1COC(=O)C1; C=CC1[CH]OC(=O)C1 + [H]; 97.7
- amino: NC1COC(=O)C1; NC1[CH]OC(=O)C1 + [H]; 97.1
- carbamoyl: NC(=O)C1COC(=O)C1; NC(=O)C1[CH]OC(=O)C1 + [H]; 97.5
- isopropenyl: C=C(C)C1COC(=O)C1; C=C(C)C1[CH]OC(=O)C1 + [H]; 96.8
- benzyl: O=C1CC(Cc2ccccc2)CO1; O=C1CC(Cc2ccccc2)[CH]O1 + [H]; 97.3
- cyanomethyl: N#CCC1COC(=O)C1; N#CCC1[CH]OC(=O)C1 + [H]; 97.5
- 4-fluorophenyl: O=C1CC(c2ccc(F)cc2)CO1; O=C1CC(c2ccc(F)cc2)[CH]O1 + [H]; 96.9
- trimethylsilyl: C[Si](C)(C)C1COC(=O)C1; C[Si](C)(C)C1[CH]OC(=O)C1 + [H]; 95.4
- phenyl: O=C1CC(c2ccccc2)CO1; O=C1CC(c2ccccc2)[CH]O1 + [H]; 97.0
- ethynyl: C#CC1COC(=O)C1; C#CC1[CH]OC(=O)C1 + [H]; 98.5
- trifluoromethoxy: O=C1CC(OC(F)(F)F)CO1; O=C1CC(OC(F)(F)F)[CH]O1 + [H]; 96.8
- propynyl: CC#CC1COC(=O)C1; CC#CC1[CH]OC(=O)C1 + [H]; 98.5
- aminomethyl: NCC1COC(=O)C1; NCC1[CH]OC(=O)C1 + [H]; 97.4
- 4-aminophenyl: Nc1ccc(C2COC(=O)C2)cc1; Nc1ccc(C2[CH]OC(=O)C2)cc1 + [H]; 96.6
- methoxy: COC1COC(=O)C1; COC1[CH]OC(=O)C1 + [H]; 97.0
- hydroxy: O=C1CC(O)CO1; O=C1CC(O)[CH]O1 + [H]; 97.0
- 4-methylphenyl: Cc1ccc(C2COC(=O)C2)cc1; Cc1ccc(C2[CH]OC(=O)C2)cc1 + [H]; 97.0
- isopropyl: CC(C)C1COC(=O)C1; CC(C)C1[CH]OC(=O)C1 + [H]; 97.1
- 2-hydroxyethyl: O=C1CC(CCO)CO1; O=C1CC(CCO)[CH]O1 + [H]; 97.5
- nitro: O=C1CC([N+](=O)[O-])CO1; O=C1CC([N+](=O)[O-])[CH]O1 + [H]; 95.9
- methylsulfonyl: CS(=O)(=O)C1COC(=O)C1; CS(=O)(=O)C1[CH]OC(=O)C1 + [H]; 96.0

Deprotonation enthalpy

substituent: molecule; product; deprotonation enthalpy (kcal/mol)
- methyl: CCC(O)CC=O; CCC([O-])CC=O; 365.6
- ethynyl: C#CCC(O)CC=O; C#CCC([O-])CC=O; 363.1
- formyl: O=CCC(O)CC=O; O=CCC([O-])CC=O; 358.0
- vinyl: C=CCC(O)CC=O; C=CCC([O-])CC=O; 362.9
- chloro: O=CCC(O)CCl; O=CCC([O-])CCl; 357.7
- mercapto: O=CCC(O)CS; O=CCC([O-])CS; 360.5
- tert-butyl: CC(C)(C)CC(O)CC=O; CC(C)(C)CC([O-])CC=O; 362.1
- methoxy: COCC(O)CC=O; COCC([O-])CC=O; 363.3
- acetyl: CC(=O)CC(O)CC=O; CC(=O)CC([O-])CC=O; 357.4
- isopropyl: CC(C)CC(O)CC=O; CC(C)CC([O-])CC=O; 364.9
- H: CC(O)CC=O; CC([O-])CC=O; 367.1
- methylthio: CSCC(O)CC=O; CSCC([O-])CC=O; 359.7
- cyclopropyl: O=CCC(O)CC1CC1; O=CCC([O-])CC1CC1; 364.7
- carboxy: O=CCC(O)CC(=O)O; O=CCC([O-])CC(=O)O; 356.5
- acetoxy: CC(=O)OCC(O)CC=O; CC(=O)OCC([O-])CC=O; 360.0
- trifluoromethyl: O=CCC(O)CC(F)(F)F; O=CCC([O-])CC(F)(F)F; 357.7
- hydroxy: O=CCC(O)CO; O=CCC([O-])CO; 356.6
- nitro: O=CCC(O)C[N+](=O)[O-]; O=CCC([O-])C[N+](=O)[O-]; 350.3
- bromo: O=CCC(O)CBr; O=CCC([O-])CBr; 355.2
- acetamido: CC(=O)NCC(O)CC=O; CC(=O)NCC([O-])CC=O; 353.6
- ethyl: CCCC(O)CC=O; CCCC([O-])CC=O; 364.7
- carbamoyl: NC(=O)CC(O)CC=O; NC(=O)CC([O-])CC=O; 349.0
- benzyl: O=CCC(O)CCc1ccccc1; O=CCC([O-])CCc1ccccc1; 361.2
- amino: NCC(O)CC=O; NCC([O-])CC=O; 361.6
- aminomethyl: NCCC(O)CC=O; NCCC([O-])CC=O; 365.2
- methoxycarbonyl: COC(=O)CC(O)CC=O; COC(=O)CC([O-])CC=O; 361.2
- cyano: N#CCC(O)CC=O; N#CCC([O-])CC=O; 353.1
- dimethylamino: CN(C)CC(O)CC=O; CN(C)CC([O-])CC=O; 366.2
- fluoro: O=CCC(O)CF; O=CCC([O-])CF; 359.6
- hydroxymethyl: O=CCC(O)CCO; O=CCC([O-])CCO; 351.8
- phenyl: O=CCC(O)Cc1ccccc1; O=CCC([O-])Cc1ccccc1; 361.3
- methylsulfonyl: CS(=O)(=O)CC(O)CC=O; CS(=O)(=O)CC([O-])CC=O; 349.8